# Bond strengths (calculated, gas phase, 298.15 K, some bonds left out, ±0.5 kcal/mol)

## NN1CC(C=O)CC1=O

bond	radicals formed	bond dissociation enthalpy (kcal/mol)
N-N	amino radical, [NH2] + O=CC1C[N]C(=O)C1	76.6
C-C	NN1C[CH]CC1=O + formyl radical, [CH]=O	81.0
N-H	[NH]N1CC(C=O)CC1=O + hydrogen atom, [H]	83.3
C-H	NN1C[C](C=O)CC1=O + hydrogen atom, [H]	88.1
C-H	NN1CC([C]=O)CC1=O + hydrogen atom, [H]	90.0
C-H	NN1[CH]C(C=O)CC1=O + hydrogen atom, [H]	92.6
C-H	NN1CC(C=O)[CH]C1=O + hydrogen atom, [H]	95.6

## CCCC(=O)Cl

bond	radicals formed	bond dissociation enthalpy (kcal/mol)
C-Cl	CCC[C]=O + chlorine atom, [Cl]	84.7
C-C	ethyl radical, [CH2]C + [CH2]C(=O)Cl	85.4
C-C	[CH2]CC + O=[C]Cl	87.5
C-C	methyl radical, [CH3] + [CH2]CC(=O)Cl	90.2
C-H	CC[CH]C(=O)Cl + hydrogen atom, [H]	93.2
C-H	C[CH]CC(=O)Cl + hydrogen atom, [H]	99.5
C-H	[CH2]CCC(=O)Cl + hydrogen atom, [H]	101.7

## CCC1C(=O)OCC1c1ccc([N+](=O)[O-])cc1

bond	radicals formed	bond dissociation enthalpy (kcal/mol)
C-C	ethyl radical, [CH2]C + O=C1[CH]C(c2ccc([N+](=O)[O-])cc2)CO1	85.7
C-H	CCC1[C](c2ccc([N+](=O)[O-])cc2)COC1=O + hydrogen atom, [H]	86.2
C-C	methyl radical, [CH3] + [CH2]C1C(=O)OCC1c1ccc([N+](=O)[O-])cc1	90.5
C-H	CC[C]1C(=O)OCC1c1ccc([N+](=O)[O-])cc1 + hydrogen atom, [H]	91.7
C-H	CCC1C(=O)O[CH]C1c1ccc([N+](=O)[O-])cc1 + hydrogen atom, [H]	97.0
C-H	C[CH]C1C(=O)OCC1c1ccc([N+](=O)[O-])cc1 + hydrogen atom, [H]	99.1
C-H	[CH2]CC1C(=O)OCC1c1ccc([N+](=O)[O-])cc1 + hydrogen atom, [H]	101.2
C-C	CCC1[CH]COC1=O + O=[N+]([O-])c1cc[c]cc1	101.9
C-H	CCC1C(=O)OCC1c1[c]cc([N+](=O)[O-])cc1 + hydrogen atom, [H]	112.6
C-H	CCC1C(=O)OCC1c1c[c]c([N+](=O)[O-])cc1 + hydrogen atom, [H]	115.6

## C=CC1CCCC(C=C)N1

bond	radicals formed	bond dissociation enthalpy (kcal/mol)
C-H	C=C[C]1CCCC(C=C)N1 + hydrogen atom, [H]	78.8
C-C	vinyl radical, [CH]=C + C=CC1CCC[CH]N1	94.1
N-H	C=CC1CCCC(C=C)[N]1 + hydrogen atom, [H]	96.7
C-H	C=CC1C[CH]CC(C=C)N1 + hydrogen atom, [H]	99.0
C-H	C=CC1[CH]CCC(C=C)N1 + hydrogen atom, [H]	100.9
C-H	C=[C]C1CCCC(C=C)N1 + hydrogen atom, [H]	109.1
C-H	[CH]=CC1CCCC(C=C)N1 + hydrogen atom, [H]	111.5

## COc1nc(C(C)(C)C)co1

bond	radicals formed	bond dissociation enthalpy (kcal/mol)
C-O	methyl radical, [CH3] + CC(C)(C)c1coc([O])n1	55.1
C-C	COc1nc([C](C)C)co1 + methyl radical, [CH3]	76.3
C-H	[CH2]Oc1nc(C(C)(C)C)co1 + hydrogen atom, [H]	99.8
C-H	[CH2]C(C)(C)c1coc(OC)n1 + hydrogen atom, [H]	102.8
C-C	COc1n[c]co1 + tert-butyl radical, C[C](C)C	109.0
C-O	methoxy radical, C[O] + CC(C)(C)c1co[c]n1	112.5
C-H	COc1nc(C(C)(C)C)[c]o1 + hydrogen atom, [H]	121.7

## CC(C)CCBr

bond	radicals formed	bond dissociation enthalpy (kcal/mol)
C-Br	[CH2]CC(C)C + bromine atom, [Br]	71.6
C-C	isopropyl radical, C[CH]C + [CH2]CBr	85.8
C-C	methyl radical, [CH3] + C[CH]CCBr	88.5
C-C	[CH2]C(C)C + [CH2]Br	90.0
C-H	CC(C)[CH]CBr + hydrogen atom, [H]	96.2
C-H	C[C](C)CCBr + hydrogen atom, [H]	96.9
C-H	CC(C)C[CH]Br + hydrogen atom, [H]	98.3
C-H	[CH2]C(C)CCBr + hydrogen atom, [H]	101.8